Computed positions (pm), displacements from the relaxed shape (pm), forces (nN, ±0.014) and work on the way back, half of force times distance (zJ), a distorted molecule. Atoms in the order of the SMILES, hydrogens last

N#CCOC(=O)OCc1ccc(Cl)cc1

atom x y z dx dy dz Fx Fy Fz work
N1 287.2 484.2 -33.5 0.6 6.0 -9.2 -0.675 -7.435 -2.397 11
C2 280.5 368.2 -66.5 -7.9 2.4 -15.6 1.253 7.313 3.303 22
C3 287.9 222.1 -94.1 -5.0 -1.4 -7.4 3.204 1.797 1.799 16
O4 172.6 184.6 -157.6 2.5 4.1 -13.5 -4.209 -2.452 5.469 47
C5 74.4 158.9 -47.8 0.9 2.3 5.7 -2.480 -1.168 -15.327 46
O6 79.8 170.3 63.9 -7.0 4.1 -1.5 3.063 1.561 10.354 15
O7 -32.2 122.0 -118.8 3.4 0.5 0.8 -2.770 -0.557 1.401 4
C8 -152.8 86.5 -29.4 -5.3 2.7 6.0 3.205 -3.020 -2.986 22
C9 -141.2 -61.7 7.5 -6.0 -3.6 -3.2 4.064 9.579 7.547 42
C10 -166.4 -160.2 -75.4 2.7 2.3 -0.1 -1.948 1.570 -4.543 1
C11 -145.1 -281.3 -28.3 11.1 13.4 7.0 -3.224 -12.493 -8.345 131
C12 -110.8 -327.1 91.8 -1.5 -5.0 -0.9 1.491 3.998 6.777 14
Cl13 -110.5 -488.9 146.4 -17.5 -2.3 2.9 -0.024 -0.689 -0.684 0
C14 -81.1 -227.1 189.3 -5.8 -7.2 9.1 -6.953 10.430 -24.531 129
C15 -80.8 -79.0 137.6 7.4 8.9 -0.8 -2.379 -9.331 0.811 51
H16 316.7 168.4 7.1 0.1 3.3 5.3 -1.091 1.298 -3.538 7
H17 362.9 214.2 -171.5 -5.3 6.1 -8.1 1.069 -0.669 0.413 7
H18 -153.2 152.3 51.2 -0.4 -0.4 2.8 0.293 1.343 2.269 -3
H19 -239.2 102.9 -87.3 -5.6 5.8 12.8 -1.173 0.562 -1.773 6
H20 -205.5 -138.2 -176.6 0.2 2.1 -1.9 0.551 -0.738 1.214 2
H21 -174.8 -372.8 -106.2 7.6 3.1 -4.6 1.378 3.719 3.064 -4
H22 -49.7 -248.0 267.7 -10.8 -4.4 -11.3 7.854 -5.113 20.657 148
H23 -47.0 -6.4 210.8 13.3 1.1 5.8 -0.505 0.497 -0.957 6

Sum of the work: 720 zJ. Energy above the relaxed shape: 704 zJ